Calculated positions (Å) and forces (eV/Å, ±0.009), distorted molecules. Atoms in the order of the SMILES, hydrogens last

C#CCc1cc(C#C)no1

Energy above the relaxed shape: 0.89 eV

atom x y z Fx Fy Fz
C1 1.61 0.81 2.94 -0.18 -6.01 -6.29
C2 1.59 -0.11 1.99 0.36 9.80 10.36
C3 1.55 -1.03 1.01 -0.13 -3.28 -3.54
C4 0.53 -0.71 -0.02 -0.08 -0.19 -0.29
C5 -0.36 0.30 -0.18 -0.01 0.06 0.05
C6 -1.02 -0.04 -1.40 0.03 0.00 0.02
C7 -2.07 0.67 -2.04 -0.02 0.02 -0.01
C8 -2.95 1.31 -2.56 0.00 -0.01 0.00
N9 -0.56 -1.16 -1.91 0.00 -0.03 -0.01
O10 0.43 -1.58 -1.04 -0.03 0.00 -0.04
H11 1.64 1.54 3.71 0.01 0.05 0.06
H12 2.53 -1.10 0.54 0.04 -0.16 -0.18
H13 1.34 -2.01 1.44 -0.01 -0.22 -0.13
H14 -0.53 1.15 0.46 0.00 -0.02 -0.01
H15 -3.73 1.86 -3.02 0.00 0.00 0.00

CC(=O)O[C@H]1CCC=C[C@H]1c1ccc(C#N)cc1

Energy above the relaxed shape: 7.35 eV

atom x y z Fx Fy Fz
C1 -0.19 -3.67 -0.54 -3.48 -1.26 2.30
C2 0.37 -2.74 0.38 5.33 3.82 4.19
O3 0.71 -2.71 1.58 -2.44 -2.00 -1.07
O4 0.89 -1.73 -0.29 -0.06 3.35 -2.77
C5 1.54 -0.34 0.29 -1.24 -7.45 6.09
C6 2.24 0.25 -0.78 -0.08 6.35 -0.63
C7 3.18 1.41 0.00 -8.21 -0.30 -2.89
C8 2.25 2.22 0.88 -0.99 -3.29 1.16
C9 1.12 1.75 1.49 2.65 -2.85 -2.28
C10 0.53 0.35 1.27 0.02 3.56 -5.94
C11 -0.87 0.63 0.58 3.45 -0.25 -2.01
C12 -1.84 -0.34 0.67 -2.13 -3.05 3.05
C13 -3.10 -0.21 0.10 2.37 2.15 -3.01
C14 -3.23 0.87 -1.08 4.17 -4.03 7.64
C15 -4.49 0.99 -1.43 -9.22 2.58 -7.43
N16 -5.47 1.22 -2.17 4.60 -1.35 4.41
C17 -2.18 1.75 -1.12 0.68 2.27 -3.45
C18 -0.91 1.53 -0.46 -1.91 2.77 -0.37
H19 0.45 -3.83 -1.33 1.31 -0.57 -1.52
H20 -1.08 -3.12 -0.90 0.10 -0.85 -0.11
H21 -0.44 -4.56 0.09 -0.06 0.37 -1.23
H22 2.31 -0.93 1.11 -1.66 1.92 -2.30
H23 1.59 0.96 -1.50 1.12 -1.96 1.45
H24 2.80 -0.41 -1.34 1.14 -1.38 -1.03
H25 4.02 1.10 0.35 5.16 -2.64 3.35
H26 3.48 1.99 -0.77 0.71 2.08 -2.44
H27 2.74 2.96 1.36 0.82 2.85 0.89
H28 0.58 2.14 2.24 -1.30 2.61 2.49
H29 0.18 -0.15 2.07 0.42 -1.93 2.95
H30 -1.60 -1.25 1.49 -0.93 2.49 -2.21
H31 -3.89 -0.90 0.27 -0.66 -0.52 0.06
H32 -2.41 2.62 -1.96 1.25 -1.99 2.38
H33 -0.14 2.36 -0.62 -0.93 -1.50 0.29

N=C[SiH3]

Energy above the relaxed shape: 1.90 eV

atom x y z Fx Fy Fz
N1 1.83 0.42 0.07 13.11 -4.03 3.80
C2 0.80 0.75 -0.23 -15.53 3.63 -4.56
Si3 -0.94 -0.25 -0.10 2.75 -0.51 5.28
H4 1.71 -0.50 0.43 1.02 -1.35 0.80
H5 0.57 1.67 -0.71 0.40 1.53 -0.43
H6 -1.72 0.45 1.03 -0.01 -0.19 -1.38
H7 -1.45 -0.64 -1.31 -1.31 -0.40 -2.13
H8 -0.51 -1.56 0.80 -0.43 1.32 -1.39